# Conformers (computed, isolated molecules, atoms numbered as in the SMILES, hydrogens last, ±0.004 eV)

## N#C[C@@]1(C(F)(F)F)CN(/C=N/O)[C@@](S)(C(=O)O)C1

{"conformer": "1", "shape": "C2-C3-C4-F5 61°; C8-N9-C10-N11 5°; C10-N11-O12-H22 180°; N9-C13-S14-H23 74°; N9-C13-C15-O16 -53°", "relative_energy_ev": 0.000}
{"conformer": "2", "shape": "C2-C3-C4-F5 60°; C8-N9-C10-N11 -14°; C10-N11-O12-H22 -177°; N9-C13-S14-H23 167°; N9-C13-C15-O16 -9°", "relative_energy_ev": 0.029}
{"conformer": "3", "shape": "C2-C3-C4-F5 179°; C8-N9-C10-N11 -171°; C10-N11-O12-H22 177°; N9-C13-S14-H23 70°; N9-C13-C15-O16 128°; hydrogen bond O17-H···N11 1.74 Å", "relative_energy_ev": 0.030}
{"conformer": "4", "shape": "C2-C3-C4-F5 -61°; C8-N9-C10-N11 -11°; C10-N11-O12-H22 -179°; N9-C13-S14-H23 -45°; N9-C13-C15-O16 -175°", "relative_energy_ev": 0.059}

## N#C[C@@]1(C(F)(F)F)CN(/C=N/O)[C@](S)(C(=O)O)C1

{"conformer": "1", "shape": "C2-C3-C4-F5 -56°; C8-N9-C10-N11 -5°; C10-N11-O12-H22 -179°; N9-C13-S14-H23 -70°; N9-C13-C15-O16 40°", "relative_energy_ev": 0.000}
{"conformer": "2", "shape": "C2-C3-C4-F5 61°; C8-N9-C10-N11 4°; C10-N11-O12-H22 180°; N9-C13-S14-H23 56°; N9-C13-C15-O16 126°", "relative_energy_ev": 0.004}
{"conformer": "3", "shape": "C2-C3-C4-F5 -61°; C8-N9-C10-N11 -173°; C10-N11-O12-H22 -175°; N9-C13-S14-H23 -63°; N9-C13-C15-O16 -125°; hydrogen bond O17-H···N11 1.75 Å", "relative_energy_ev": 0.019}
{"conformer": "4", "shape": "C2-C3-C4-F5 -60°; C8-N9-C10-N11 3°; C10-N11-O12-H22 179°; N9-C13-S14-H23 -170°; N9-C13-C15-O16 4°", "relative_energy_ev": 0.037}

## N#C[C@@]1(C(F)(F)F)CN(/C=N\O)[C@@](S)(C(=O)O)C1

{"conformer": "1", "shape": "C2-C3-C4-F5 -179°; C8-N9-C10-N11 -38°; C10-N11-O12-H22 -180°; N9-C13-S14-H23 171°; N9-C13-C15-O16 -8°", "relative_energy_ev": 0.000}
{"conformer": "2", "shape": "C2-C3-C4-F5 60°; C8-N9-C10-N11 37°; C10-N11-O12-H22 178°; N9-C13-S14-H23 79°; N9-C13-C15-O16 125°", "relative_energy_ev": 0.011}
{"conformer": "3", "shape": "C2-C3-C4-F5 61°; C8-N9-C10-N11 -1°; C10-N11-O12-H22 -179°; N9-C13-S14-H23 75°; N9-C13-C15-O16 -44°", "relative_energy_ev": 0.013}
{"conformer": "4", "shape": "C2-C3-C4-F5 180°; C8-N9-C10-N11 -36°; C10-N11-O12-H22 -180°; N9-C13-S14-H23 -42°; N9-C13-C15-O16 -174°", "relative_energy_ev": 0.040}

## C#C[C@@]1(OC)C[C@@H](Cl)CO1

{"conformer": "1", "shape": "C2-C3-O4-C5 -60°", "relative_energy_ev": 0.000}
{"conformer": "2", "shape": "C2-C3-O4-C5 -57°", "relative_energy_ev": 0.012}
{"conformer": "3", "shape": "C2-C3-O4-C5 54°", "relative_energy_ev": 0.160}
{"conformer": "4", "shape": "C2-C3-O4-C5 48°", "relative_energy_ev": 0.161}
{"conformer": "5", "shape": "C2-C3-O4-C5 -177°", "relative_energy_ev": 0.164}

## C[C@@H]1C[C@@H]2NC[C@@H]3NCO[C@@]32C1

{"conformer": "1", "shape": "differs in other angles", "relative_energy_ev": 0.000}
{"conformer": "2", "shape": "differs in other angles", "relative_energy_ev": 0.155}

## C[C@@H]1C[C@@H]2NC[C@@H]3NCO[C@]32C1

{"conformer": "1", "shape": "differs in other angles", "relative_energy_ev": 0.000}
{"conformer": "2", "shape": "differs in other angles", "relative_energy_ev": 0.071}